Computed enthalpies of isomers (isolated molecules, 298.15 K)

C10H13N3Si (±3 kJ/mol):

isomer: enthalpy above the lowest of these (kJ/mol)
C[Si](C)(C)c1cc2cnccc2nn1: 12
C[Si](C)(C)c1ccc2ncnnc2c1: 0

C10H14F4O2 (±1.1 kJ/mol):

C[C@@H]1C[C@@H](C(F)F)C[C@@H](C(F)F)[C@H]1C(=O)O: 10
C[C@@H]1C[C@@H](C(F)F)C[C@@H](C(F)F)[C@@H]1C(=O)O: 0
C[C@@H]1C[C@@H](C(F)F)C[C@H](C(F)F)[C@H]1C(=O)O: 5
C[C@@H]1C[C@@H](C(F)F)C[C@H](C(F)F)[C@@H]1C(=O)O: 10

C12H16ClN3O2S (±1.2 kJ/mol):

NCNc1c([C@@H](O)C=O)cc(CN)c2c1[C@@H](Cl)CS2: 4
NCNc1c([C@@H](O)C=O)cc(CN)c2c1[C@H](Cl)CS2: 0

C8H16N2O5SSi (±1.1 kJ/mol):

C[Si](C)(C)OC(=O)[C@@H]1O[C@@](N)(C[N+](=O)[O-])CS1: 0
C[Si](C)(C)OC(=O)[C@@H]1O[C@](N)(C[N+](=O)[O-])CS1: 3

C9H21PSi (±0.9 kJ/mol):

CP(C)[C@@H]1CC[C@H]1[Si](C)(C)C: 0
CP(C)[C@@H]1CC[C@@H]1[Si](C)(C)C: 5

C13H22OS (±1 kJ/mol):

CS[C@@H]1CC[C@@H]2C[C@@H](C(C)=O)CC[C@@H]2C1: 35
CS[C@@H]1CC[C@@H]2C[C@H](C(C)=O)CC[C@H]2C1: 3
CS[C@@H]1CC[C@@H]2C[C@@H](C(C)=O)CC[C@H]2C1: 27
CS[C@@H]1CC[C@H]2C[C@@H](C(C)=O)CC[C@@H]2C1: 0

C16H23N7O (±1.4 kJ/mol):

CCn1ncc(N(C)CO[C@@H]2CCCC[C@@H]2C#Cn2cnnc2)n1: 1
CCn1ncc(N(C)CO[C@@H]2CCCC[C@H]2C#Cn2cnnc2)n1: 0

C9H10O4 (±2 kJ/mol):

C#CCC(=O)CCC(=O)C(=O)OC: 116
O=C(CO)CCC(=O)c1ccco1: 0